Computed electron affinities of radicals (gas phase, 298.15 K, ±0.02 eV)

{"radical": "C=CC[N]C(=O)C(C=C)C[N+](=O)[O-]", "anion": "C=CC[N-]C(=O)C(C=C)C[N+](=O)[O-]", "electron_affinity_ev": 3.375}
{"radical": "C=CCNC(=O)[C](C=C)C[N+](=O)[O-]", "anion": "C=CCNC(=O)[C-](C=C)C[N+](=O)[O-]", "electron_affinity_ev": 2.336}